Reaction enthalpies from bond strengths, calculated (isolated molecules, 298.15 K, bond dissociation enthalpies in kJ/mol, from a machine-learned potential, ±2 kJ/mol)

N#CN1CCC(F)CC1 + CCl -> C + N#CN1CCC(F)CC1Cl; broken H-C in N#CN1CCC(F)CC1 400.5, C-Cl in CCl 349.7; formed H-C in C 438.0, C-Cl in N#CN1CCC(F)CC1Cl 339.1; ΔH 750.2 - 777.1 = -26.9 kJ/mol

N#CN1CCC(O)CC1 + ClCl -> Cl + N#CN1CCC(O)CC1Cl; broken H-C in N#CN1CCC(O)CC1 400.4, Cl-Cl in ClCl 242.0; formed H-Cl in Cl 431.1, C-Cl in N#CN1CCC(O)CC1Cl 343.4; ΔH 642.4 - 774.5 = -132.1 kJ/mol

N#CN1CCC(S)CC1 + Br -> N#CN1CCC(Br)CC1 + S; broken C-S in N#CN1CCC(S)CC1 311.1, Br-H in Br 364.7; formed C-Br in N#CN1CCC(Br)CC1 297.2, S-H in S 380.5; ΔH 675.8 - 677.7 = -1.9 kJ/mol

NC(=O)C1CCNCC1 + ClCl -> NC(=O)C1CCNC(Cl)C1 + Cl; broken C-H in NC(=O)C1CCNCC1 383.3, Cl-Cl in ClCl 242.0; formed C-Cl in NC(=O)C1CCNC(Cl)C1 328.1, H-Cl in Cl 431.1; ΔH 625.3 - 759.2 = -133.9 kJ/mol

NC1CCNCC1 + C -> CC1CCNCC1 + N; broken C-N in NC1CCNCC1 361.0, C-H in C 438.0; formed C-C in CC1CCNCC1 374.1, N-H in N 448.6; ΔH 799.0 - 822.7 = -23.7 kJ/mol